Computed bonds broken and formed (gas phase, 298.15 K, bond dissociation enthalpies in kcal/mol, ±0.5 kcal/mol)

CC(C)(C)C1CCCC(O)O1 + O -> OO + CC(C)(C)C1CCCCO1: ΔH 72.1 kcal/mol
  broken: O-C in CC(C)(C)C1CCCC(O)O1 99.6, O-H in O 118.6
  formed: O-O in OO 50.1, C-H in CC(C)(C)C1CCCCO1 96.0